# Isomers, computed (gas phase, 298.15 K)

## C11H15NO4S (±0.7 kcal/mol)

{"isomer": "CS(=O)(=O)[C@@H](O)CC(=O)Cc1ccc(N)cc1", "delta_h_relative_to_the_lowest_isomer_listed_kcal_per_mol": 0.0}
{"isomer": "COc1ccc(CC(=O)NCS(C)(=O)=O)cc1", "delta_h_relative_to_the_lowest_isomer_listed_kcal_per_mol": 2.3}

## C13H17F2N3O3S (±0.3 kcal/mol)

{"isomer": "O=C(Oc1nn(C(F)F)nc1O)[C@@H]1CC[C@H]2CCCC[C@H]2S1", "delta_h_relative_to_the_lowest_isomer_listed_kcal_per_mol": 3.4}
{"isomer": "O=C(Oc1nn(C(F)F)nc1O)[C@@H]1CC[C@H]2CCCC[C@@H]2S1", "delta_h_relative_to_the_lowest_isomer_listed_kcal_per_mol": 1.1}
{"isomer": "O=C(Oc1nn(C(F)F)nc1O)[C@@H]1CC[C@@H]2CCCC[C@H]2S1", "delta_h_relative_to_the_lowest_isomer_listed_kcal_per_mol": 0.0}
{"isomer": "O=C(Oc1nn(C(F)F)nc1O)[C@@H]1CC[C@@H]2CCCC[C@@H]2S1", "delta_h_relative_to_the_lowest_isomer_listed_kcal_per_mol": 6.5}

## C8H15NO2 (±0.2 kcal/mol)

{"isomer": "COC(=O)C/C=C/CN(C)C", "delta_h_relative_to_the_lowest_isomer_listed_kcal_per_mol": 0.0}
{"isomer": "COC(=O)C/C=C\\CN(C)C", "delta_h_relative_to_the_lowest_isomer_listed_kcal_per_mol": 1.0}

## C8H16O2 (±0.2 kcal/mol)

{"isomer": "CC[C@@H]1CCC[C@@H](OC)O1", "delta_h_relative_to_the_lowest_isomer_listed_kcal_per_mol": 0.0}
{"isomer": "CC[C@@H]1CCC[C@H](OC)O1", "delta_h_relative_to_the_lowest_isomer_listed_kcal_per_mol": 1.1}

## C12H22OSi (±0.2 kcal/mol)

{"isomer": "C=C[C@@H](C[C@H](C=C)[Si](C)(C)C)[C@@H]1CO1", "delta_h_relative_to_the_lowest_isomer_listed_kcal_per_mol": 0.0}
{"isomer": "C=C[C@H](C[C@H](C=C)[C@@H]1CO1)[Si](C)(C)C", "delta_h_relative_to_the_lowest_isomer_listed_kcal_per_mol": 0.7}
{"isomer": "C=C[C@H](C[C@H](C=C)[C@H]1CO1)[Si](C)(C)C", "delta_h_relative_to_the_lowest_isomer_listed_kcal_per_mol": 0.7}
{"isomer": "C=C[C@@H](C[C@H](C=C)[Si](C)(C)C)[C@H]1CO1", "delta_h_relative_to_the_lowest_isomer_listed_kcal_per_mol": 0.9}

## C10H14N6O4S (±0.9 kcal/mol)

{"isomer": "C[C@@H](O[C@](C)(CCc1nnsn1)c1oncc1N)[N+](=O)[O-]", "delta_h_relative_to_the_lowest_isomer_listed_kcal_per_mol": 62.9}
{"isomer": "O=C(CNc1nnnn1C(=O)[N+](=O)[O-])[C@@H]1CCCCSC1", "delta_h_relative_to_the_lowest_isomer_listed_kcal_per_mol": 59.8}
{"isomer": "CC(C)(C)[C@@](NN)(C(=O)O)S(=O)(=O)c1ncnc(C#N)n1", "delta_h_relative_to_the_lowest_isomer_listed_kcal_per_mol": 0.0}

## C9H17N (±0.2 kcal/mol)

{"isomer": "CC(C)(C)/C(=C/N)C1CC1", "delta_h_relative_to_the_lowest_isomer_listed_kcal_per_mol": 0.0}
{"isomer": "CC(C)(C)/C(=C\\N)C1CC1", "delta_h_relative_to_the_lowest_isomer_listed_kcal_per_mol": 2.0}

## C10H19NS (±0.2 kcal/mol)

{"isomer": "C1CC[C@@H]2CCCSC[C@@H]2NC1", "delta_h_relative_to_the_lowest_isomer_listed_kcal_per_mol": 0.0}
{"isomer": "C1CC[C@@H]2CCCSC[C@H]2NC1", "delta_h_relative_to_the_lowest_isomer_listed_kcal_per_mol": 0.0}